## Calculated heats of reaction (isolated molecules, 298.15 K, machine-learned potential, ±1 kcal/mol)

reaction,type,ΔH (kcal/mol),ΔG (kcal/mol)
CC(C)c1ccc2ccc(C(F)(F)F)cc2n1 + chlorine (ClCl) ⇌ CC(C)c1ccc2ccc(C(F)(F)F)c(Cl)c2n1 + hydrogen chloride (Cl),chlorination of the aromatic ring,-24.0,-23.1